Calculated positions (pm), relaxed molecules. Atoms in the order of the SMILES, hydrogens last

atom  x (pm)  y (pm)  z (pm)
Cl1   -181.6  277.1   -464.6
C2    -119.1  176.6   -338.0
C3    -97.5   41.7    -361.9
C4    -48.2   -38.8   -259.9
C5    -20.6   15.4    -134.6
N6    36.5    -63.8   -32.7
C7    -27.2   -189.7  2.3
C8    -33.6   -72.1   94.2
C9    50.7    -61.5   214.0
C10   183.0   -38.1   232.2
C11   204.4   -41.0   373.9
C12   83.7    -65.7   429.9
O13   -12.0   -78.7   333.7
C14   -42.4   151.4   -112.2
C15   -91.8   232.2   -213.7
H16   -119.2  0.1     -459.2
H17   -30.4   -143.9  -277.7
H18   40.4    -270.8  25.3
H19   -118.2  -215.8  -50.4
H20   -129.9  -22.6   100.0
H21   254.7   -20.6   154.1
H22   297.0   -26.1   426.5
H23   49.8    -76.2   531.2
H24   -19.8   193.6   -15.2
H25   -108.8  337.5   -196.9

Bonds of each atom but hydrogen, with their lengths:
Cl1: C2 173.3
C2: Cl1 173.3, C3 138.7, C15 138.9
C3: C2 138.7, C4 139.0, H16 108.0
C4: C3 139.0, C5 139.3, H17 108.1
C5: C4 139.3, N6 141.1, C14 139.5
N6: C5 141.1, C7 145.4, C8 145.2
C7: N6 145.4, C8 149.4, H18 108.1, H19 108.3
C8: N6 145.2, C7 149.4, C9 146.9, H20 108.4
C9: C8 146.9, C10 135.6, O13 136.2
C10: C9 135.6, C11 143.3, H21 107.5
C11: C10 143.3, C12 135.3, H22 107.5
C12: C11 135.3, O13 136.3, H23 107.3
O13: C9 136.2, C12 136.3
C14: C5 139.5, C15 138.8, H24 108.2
C15: C2 138.9, C14 138.8, H25 108.0

Aromatic bonds: C2:C3, C2:C15, C3:C4, C4:C5, C5:C14, C9:C10, C9:O13, C10:C11, C11:C12, C12:O13, C14:C15

SMILES: Clc1ccc(N2C[C@H]2c2ccco2)cc1

atom  x (pm)  y (pm)  z (pm)
C1    -168.8  189.5   334.8
C2    -124.8  116.9   210.9
C3    7.4     126.3   166.0
C4    50.0    57.9    53.4
C5    -38.4   -22.8   -19.2
C6    0.9     -97.4   -138.4
C7    123.7   -103.1  -193.1
C8    147.6   -182.0  -312.1
N9    258.6   -197.0  -374.8
O10   362.1   -125.0  -313.3
C11   -170.5  -31.6   25.4
C12   -212.9  37.2    138.6
H13   -277.3  194.0   340.9
H14   -132.3  138.9   424.3
H15   -130.0  291.3   336.5
H16   77.6    188.2   220.4
H17   153.0   67.8    21.6
H18   -78.7   -153.7  -186.2
H19   207.6   -50.0   -150.6
H20   65.1    -236.1  -356.5
H21   436.7   -145.0  -370.2
H22   -240.7  -93.0   -29.4
H23   -315.9  28.7    170.8

Bonds of each atom but hydrogen, with their lengths:
C1: C2 150.2, H13 108.8, H14 109.1, H15 109.0
C2: C1 150.2, C3 139.9, C12 139.1
C3: C2 139.9, C4 138.5, H16 108.3
C4: C3 138.5, C5 140.0, H17 108.3
C5: C4 140.0, C6 146.0, C11 139.7
C6: C5 146.0, C7 134.6, H18 108.6
C7: C6 134.6, C8 144.8, H19 108.0
C8: C7 144.8, N9 128.4, H20 108.2
N9: C8 128.4, O10 140.3
O10: N9 140.3, H21 95.9
C11: C5 139.7, C12 139.1, H22 108.2
C12: C2 139.1, C11 139.1, H23 108.3

Double bonds: C6=C7, C8=N9
Aromatic bonds: C2:C3, C2:C12, C3:C4, C4:C5, C5:C11, C11:C12

C6=C7 E: C5 and C8 on opposite sides
C8=N9 Z: C7 and O10 on the same side

SMILES: Cc1ccc(/C=C/C=N\O)cc1

atom  x (pm)  y (pm)  z (pm)
C1    191.2   -105.1  367.6
O2    109.2   10.4    361.8
C3    35.7    28.2    249.8
C4    35.2    -59.4   141.3
C5    -43.9   -31.9   30.4
C6    -123.0  83.0    25.7
C7    -206.1  121.9   -88.8
N8    -209.6  74.9    -207.0
C9    -130.5  -27.7   -256.9
O10   -167.9  -142.5  -263.8
C11   -0.1    20.5    -318.2
C12   95.6    -93.0   -343.6
F13   145.0   -139.2  -222.0
C14   -122.4  168.9   136.4
C15   -44.1   142.9   247.0
H16   131.4   -196.0  362.1
H17   241.9   -100.7  463.4
H18   264.9   -104.8  287.2
H19   95.0    -149.2  141.7
H20   -43.8   -102.9  -50.7
H21   -273.2  205.4   -69.1
H22   -24.7   69.9    -412.5
H23   45.4    95.6    -253.7
H24   45.2    -176.2  -392.2
H25   180.8   -60.2   -402.8
H26   -184.0  258.0   134.6
H27   -42.9   209.1   332.3

Bonds of each atom but hydrogen, with their lengths:
C1: O2 141.8, H16 108.9, H17 108.5, H18 109.1
O2: C1 141.8, C3 135.1
C3: O2 135.1, C4 139.4, C15 139.8
C4: C3 139.4, C5 139.0, H19 107.9
C5: C4 139.0, C6 139.6, H20 107.8
C6: C5 139.6, C7 146.7, C14 140.1
C7: C6 146.7, N8 127.2, H21 108.9
N8: C7 127.2, C9 138.8
C9: N8 138.8, O10 120.9, C11 151.9
O10: C9 120.9
C11: C9 151.9, C12 150.6, H22 109.3, H23 109.0
C12: C11 150.6, F13 139.1, H24 108.7, H25 108.8
F13: C12 139.1
C14: C6 140.1, C15 138.0, H26 108.3
C15: C3 139.8, C14 138.0, H27 108.0

Double bonds: C7=N8, C9=O10
Aromatic bonds: C3:C4, C3:C15, C4:C5, C5:C6, C6:C14, C14:C15

C7=N8 Z: C6 and C9 on the same side

SMILES: COc1ccc(/C=N\C(=O)CCF)cc1